Conformers, computed (isolated molecules, atoms numbered as in the SMILES, hydrogens last, machine-learned potential, ±0.4 kJ/mol):

**CC(=O)NCC(=O)/N=C/CO**

conformer	shape	relative energy (kJ/mol)
1	C1-C2-N4-C5 173°; C2-N4-C5-C6 -57°; N4-C5-C6-O7 -40°; C5-C6-N8-C9 -110°; N8-C9-C10-O11 -1°; hydrogen bond O11-H···N8 2.07 Å	0.00
2	C1-C2-N4-C5 -174°; C2-N4-C5-C6 58°; N4-C5-C6-O7 -159°; C5-C6-N8-C9 -121°; N8-C9-C10-O11 -3°; hydrogen bond O11-H···N8 2.07 Å	0.92
3	C1-C2-N4-C5 177°; C2-N4-C5-C6 -175°; N4-C5-C6-O7 -3°; C5-C6-N8-C9 -141°; N8-C9-C10-O11 2°; hydrogen bond O11-H···N8 2.09 Å	1.36
4	C1-C2-N4-C5 174°; C2-N4-C5-C6 -173°; N4-C5-C6-O7 3°; C5-C6-N8-C9 143°; N8-C9-C10-O11 -1°; hydrogen bond O11-H···N8 2.09 Å	1.58

**C=Cc1nccc(Cc2ccccc2)n1**

conformer	shape	relative energy (kJ/mol)
1	C1-C2-C3-N4 -178°; C6-C7-C8-C9 -90°; C7-C8-C9-C10 -73°	0.00
2	C1-C2-C3-N4 1°; C6-C7-C8-C9 90°; C7-C8-C9-C10 74°	0.20
3	C1-C2-C3-N4 179°; C6-C7-C8-C9 -64°; C7-C8-C9-C10 -64°	0.42
4	C1-C2-C3-N4 1°; C6-C7-C8-C9 -96°; C7-C8-C9-C10 -81°	0.56
5	C1-C2-C3-N4 -1°; C6-C7-C8-C9 -64°; C7-C8-C9-C10 -64°	0.89

**CC(C)(C)CBOC(F)(F)F**

conformer	shape	relative energy (kJ/mol)
1	C1-C2-C5-B6 57°; C2-C5-B6-O7 -151°; C5-B6-O7-C8 -178°; B6-O7-C8-F9 -60°	0.00
2	C1-C2-C5-B6 179°; C2-C5-B6-O7 177°; C5-B6-O7-C8 179°; B6-O7-C8-F9 -60°	0.05
3	C1-C2-C5-B6 56°; C2-C5-B6-O7 -137°; C5-B6-O7-C8 3°; B6-O7-C8-F9 62°	5.33

**COC(=O)c1cccc2ccc(OC)cc12**

conformer	shape	relative energy (kJ/mol)
1	C1-O2-C3-O4 -2°; O2-C3-C5-C6 -19°; C11-C12-O13-C14 -179°	0.00
2	C1-O2-C3-O4 0°; O2-C3-C5-C6 -153°; C11-C12-O13-C14 180°	7.41
3	C1-O2-C3-O4 -2°; O2-C3-C5-C6 -20°; C11-C12-O13-C14 0°	11.34
4	C1-O2-C3-O4 0°; O2-C3-C5-C6 -153°; C11-C12-O13-C14 -2°	15.65

**COC(=O)CC=C=Cc1ccc(C)cc1**

conformer	shape	relative energy (kJ/mol)
1	C1-O2-C3-O4 0°; O2-C3-C5-C6 176°; C3-C5-C6-C7 -122°; C7-C8-C9-C10 -179°	0.00
2	C1-O2-C3-O4 0°; O2-C3-C5-C6 179°; C3-C5-C6-C7 -119°; C7-C8-C9-C10 -177°	0.05
3	C1-O2-C3-O4 0°; O2-C3-C5-C6 -167°; C3-C5-C6-C7 121°; C7-C8-C9-C10 -179°	0.20
4	C1-O2-C3-O4 -1°; O2-C3-C5-C6 164°; C3-C5-C6-C7 -130°; C7-C8-C9-C10 -2°	0.95
5	C1-O2-C3-O4 -1°; O2-C3-C5-C6 -72°; C3-C5-C6-C7 -114°; C7-C8-C9-C10 172°	2.03

**COc1nncnc1NC(=O)COc1scnc1C#N**

conformer	shape	relative energy (kJ/mol)
1	C1-O2-C3-N4 -3°; N7-C8-N9-C10 19°; C8-N9-C10-O11 172°; N9-C10-C12-O13 172°; C10-C12-O13-C14 -72°	0.00
2	C1-O2-C3-N4 2°; N7-C8-N9-C10 -15°; C8-N9-C10-O11 -174°; N9-C10-C12-O13 -175°; C10-C12-O13-C14 74°	0.03
3	C1-O2-C3-N4 0°; N7-C8-N9-C10 0°; C8-N9-C10-O11 -179°; N9-C10-C12-O13 180°; C10-C12-O13-C14 180°	9.21
4	C1-O2-C3-N4 1°; N7-C8-N9-C10 -3°; C8-N9-C10-O11 179°; N9-C10-C12-O13 -174°; C10-C12-O13-C14 -72°	11.45